# Calculated effects of one substituent (gas phase, 298.15 K, ±1.8 kJ/mol)

## Bond dissociation enthalpy

{"substituent": "chloro", "molecule": "CC(CCl)CBr", "product": "C[CH]CCl + [CH2]Br", "bond_dissociation_enthalpy_kj_per_mol": 367.4}
{"substituent": "carbamoyl", "molecule": "CC(CBr)CC(N)=O", "product": "C[CH]CC(N)=O + [CH2]Br", "bond_dissociation_enthalpy_kj_per_mol": 376.9}
{"substituent": "dimethylamino", "molecule": "CC(CBr)CN(C)C", "product": "C[CH]CN(C)C + [CH2]Br", "bond_dissociation_enthalpy_kj_per_mol": 373.5}
{"substituent": "hydroxymethyl", "molecule": "CC(CBr)CCO", "product": "C[CH]CCO + [CH2]Br", "bond_dissociation_enthalpy_kj_per_mol": 371.9}
{"substituent": "methoxy", "molecule": "COCC(C)CBr", "product": "C[CH]COC + [CH2]Br", "bond_dissociation_enthalpy_kj_per_mol": 378.7}

{"substituent": "methylthio", "molecule": "CSNC(N)=O", "product": "CSNC([NH])=O + [H]", "bond_dissociation_enthalpy_kj_per_mol": 464.8}
{"substituent": "bromo", "molecule": "NC(=O)NBr", "product": "[NH]C(=O)NBr + [H]", "bond_dissociation_enthalpy_kj_per_mol": 464.0}
{"substituent": "H", "molecule": "urea (NC(N)=O)", "product": "[NH]C(N)=O + [H]", "bond_dissociation_enthalpy_kj_per_mol": 454.2}
{"substituent": "nitro", "molecule": "NC(=O)N[N+](=O)[O-]", "product": "[NH]C(=O)N[N+](=O)[O-] + [H]", "bond_dissociation_enthalpy_kj_per_mol": 485.3}
{"substituent": "methoxycarbonyl", "molecule": "COC(=O)NC(N)=O", "product": "COC(=O)NC([NH])=O + [H]", "bond_dissociation_enthalpy_kj_per_mol": 485.8}

## Deprotonation enthalpy

{"substituent": "amino", "molecule": "CN(C)c1ccc(N)[nH]1", "product": "CN(C)c1ccc(N)[n-]1", "deprotonation_enthalpy_kj_per_mol": 1483.3}
{"substituent": "methyl", "molecule": "Cc1ccc(N(C)C)[nH]1", "product": "Cc1ccc(N(C)C)[n-]1", "deprotonation_enthalpy_kj_per_mol": 1489.4}
{"substituent": "dimethylamino", "molecule": "CN(C)c1ccc(N(C)C)[nH]1", "product": "CN(C)c1ccc(N(C)C)[n-]1", "deprotonation_enthalpy_kj_per_mol": 1474.4}
{"substituent": "acetyl", "molecule": "CC(=O)c1ccc(N(C)C)[nH]1", "product": "CC(=O)c1ccc(N(C)C)[n-]1", "deprotonation_enthalpy_kj_per_mol": 1443.4}
{"substituent": "chloro", "molecule": "CN(C)c1ccc(Cl)[nH]1", "product": "CN(C)c1ccc(Cl)[n-]1", "deprotonation_enthalpy_kj_per_mol": 1443.0}